**Bond strengths of OCCCC(=S)OCC1CCC1, calculated (isolated molecules, 298.15 K, ±2 kJ/mol)**

bond	radicals formed	bond dissociation enthalpy (kJ/mol)
O-H	[O]CCCC(=S)OCC1CCC1 + [H] (hydrogen atom)	443.9
C-H	OC[CH]CC(=S)OCC1CCC1 + [H] (hydrogen atom)	417.3
C-H	OCCCC(=S)OCC1[CH]CC1 + [H] (hydrogen atom)	416.9
C-H	OCCCC(=S)OCC1C[CH]C1 + [H] (hydrogen atom)	416.5
C-H	OCCCC(=S)OC[C]1CCC1 + [H] (hydrogen atom)	413.7
C-H	OCCCC(=S)O[CH]C1CCC1 + [H] (hydrogen atom)	407.8
C-O	OCCC[C]=S + [O]CC1CCC1	402.9
C-H	O[CH]CCC(=S)OCC1CCC1 + [H] (hydrogen atom)	400.4
C-O	[OH] (hydroxyl radical) + [CH2]CCC(=S)OCC1CCC1	398.5
C-C	[CH2]CCO + S=[C]OCC1CCC1	378.5
C-C	[CH2]OC(=S)CCCO + [CH]1CCC1	377.8
C-H	OCC[CH]C(=S)OCC1CCC1 + [H] (hydrogen atom)	371.0
C-C	[CH2]O + [CH2]CC(=S)OCC1CCC1	368.8
C-C	[CH2]CO + [CH2]C(=S)OCC1CCC1	336.1
C-O	[O]C(=S)CCCO + [CH2]C1CCC1	268.3